**Bond strengths (calculated, gas phase, 298.15 K, from a machine-learned potential, ±0.5 kcal/mol)**

O=Cc1cccnc1CO:

bond: radicals formed | bond dissociation enthalpy (kcal/mol)
C-C: [CH]=O + OCc1[c]cccn1 | 97.7
C-C: O=Cc1[c]nccc1 + [CH2]O | 96.9
C-O: [CH2]c1ncccc1C=O + [OH] | 85.2
C-H: O=[C]c1cccnc1CO + [H] | 90.6
C-H: O=Cc1[c]ccnc1CO + [H] | 112.9
C-H: O=Cc1c[c]cnc1CO + [H] | 114.4
C-H: O=Cc1cc[c]nc1CO + [H] | 108.4
C-H: O=Cc1cccnc1[CH]O + [H] | 77.0
O-H: [O]Cc1ncccc1C=O + [H] | 108.3

O=Cc1ncccc1-c1ccc(Cl)cc1:

C-C: [CH]=O + Clc1ccc(-c2[c]nccc2)cc1 | 88.7
C-C: O=Cc1[c]cccn1 + Clc1cc[c]cc1 | 116.3
C-Cl: O=Cc1ncccc1-c1cc[c]cc1 + [Cl] | 96.7
C-H: O=[C]c1ncccc1-c1ccc(Cl)cc1 + [H] | 90.4
C-H: O=Cc1n[c]ccc1-c1ccc(Cl)cc1 + [H] | 108.0
C-H: O=Cc1nc[c]cc1-c1ccc(Cl)cc1 + [H] | 113.4
C-H: O=Cc1ncc[c]c1-c1ccc(Cl)cc1 + [H] | 112.4
C-H: O=Cc1ncccc1-c1[c]cc(Cl)cc1 + [H] | 113.4
C-H: O=Cc1ncccc1-c1c[c]c(Cl)cc1 + [H] | 114.5

O=Cc1ncccc1Br:

C-C: [CH]=O + Brc1[c]nccc1 | 90.8
C-Br: O=Cc1[c]cccn1 + [Br] | 79.3
C-H: O=[C]c1ncccc1Br + [H] | 91.5
C-H: O=Cc1n[c]ccc1Br + [H] | 108.4
C-H: O=Cc1nc[c]cc1Br + [H] | 113.5
C-H: O=Cc1ncc[c]c1Br + [H] | 113.7